**Conformers (calculated, gas phase, atoms numbered as in the SMILES, hydrogens last, ±0.1 kcal/mol)**

FC(F)(F)[C@H]1CO[C@H]2CCCO[C@@H]12:

conformer: shape | energy above the lowest (kcal/mol)
- 1: F1-C2-C5-C6 -50°; O7 on C8 axial; C5 on C13 equatorial | 0.00
- 2: F1-C2-C5-C6 -168° | 3.10
- 3: F1-C2-C5-C6 66° | 4.14
- 4: F1-C2-C5-C6 -56° | 4.53

FC(F)(F)[C@H]1CO[C@@H]2CCCO[C@@H]21:

- 1: F1-C2-C5-C6 58°; O7 on C8 axial; C5 on C13 equatorial | 0.00
- 2: F1-C2-C5-C6 -62° | 3.03
- 3: F1-C2-C5-C6 178° | 3.33